## Bond dissociation enthalpy by substituent (computed, isolated molecules, 298.15 K, machine-learned potential, ±0.02 eV)

substituent,molecule,product,bond dissociation enthalpy (eV)
vinyl,C=CCCCCCC(N)=O,C=C[CH]CCCCC(N)=O + [H],3.696
methyl,CCCCCCC(N)=O,C[CH]CCCCC(N)=O + [H],4.246
hydroxymethyl,NC(=O)CCCCCCO,NC(=O)CCCC[CH]CO + [H],4.277
acetoxy,CC(=O)OCCCCCC(N)=O,CC(=O)O[CH]CCCCC(N)=O + [H],4.317
trifluoromethyl,NC(=O)CCCCCC(F)(F)F,NC(=O)CCCC[CH]C(F)(F)F + [H],4.429